## Electron affinities of radicals (calculated, gas phase, 298.15 K, machine-learned potential, ±3 kJ/mol)

| radical | anion | electron affinity (kJ/mol) |
| --- | --- | --- |
| COC(=O)c1cc2ccc(C([NH])=O)cc2o1 | COC(=O)c1cc2ccc(C([NH-])=O)cc2o1 | 314.9 |